Relaxed molecules: calculated positions (Å); atoms in the order of the SMILES, hydrogens last

atom x y z
C1 -1.538 -2.559 0.576
C2 -1.242 -1.156 0.301
C3 -1.017 0.009 0.087
C4 -0.706 1.407 -0.199
C5 0.555 1.544 -1.035
O6 0.599 2.212 -2.035
C7 1.789 0.768 -0.572
C8 2.009 0.868 0.867
N9 2.162 0.980 2.007
H10 -2.195 -2.970 -0.188
H11 -2.027 -2.663 1.542
H12 -0.623 -3.148 0.593
H13 -0.545 1.946 0.738
H14 -1.513 1.896 -0.741
H15 1.642 -0.281 -0.829
H16 2.652 1.148 -1.113

Bonds of each atom but hydrogen, with their lengths:
C1: C2 1.460, H10 1.088, H11 1.088, H12 1.088
C2: C1 1.460, C3 1.206
C3: C2 1.206, C4 1.460
C4: C3 1.460, C5 1.519, H13 1.093, H14 1.088
C5: C4 1.519, O6 1.203, C7 1.529
O6: C5 1.203
C7: C5 1.529, C8 1.459, H15 1.090, H16 1.087
C8: C7 1.459, N9 1.156
N9: C8 1.156

Double bond: C5=O6
Triple bonds: C2#C3, C8#N9

SMILES: CC#CCC(=O)CC#N

atom x y z
C1 -1.880 -0.277 1.692
C2 -0.949 0.672 1.636
C3 0.418 0.468 1.053
O4 0.547 -0.841 0.538
C5 1.317 -0.942 -0.642
C6 0.557 -0.602 -1.882
C7 -0.726 -0.269 -1.891
N8 -1.395 0.034 -3.149
O9 -0.766 -0.043 -4.193
O10 -2.574 0.351 -3.060
C11 1.475 0.659 2.130
F12 2.717 0.567 1.584
F13 1.365 1.900 2.663
H14 -2.847 -0.075 2.126
H15 -1.690 -1.267 1.306
H16 -1.138 1.660 2.034
H17 0.606 1.218 0.276
H18 2.215 -0.322 -0.582
H19 1.647 -1.979 -0.704
H20 1.088 -0.643 -2.824
H21 -1.382 -0.187 -1.041
H22 1.394 -0.082 2.924

Bonds of each atom but hydrogen, with their lengths:
C1: C2 1.331, H14 1.079, H15 1.079
C2: C1 1.331, C3 1.500, H16 1.082
C3: C2 1.500, O4 1.413, C11 1.521, H17 1.096
O4: C3 1.413, C5 1.413
C5: O4 1.413, C6 1.494, H18 1.093, H19 1.090
C6: C5 1.494, C7 1.326, H20 1.082
C7: C6 1.326, N8 1.457, H21 1.077
N8: C7 1.457, O9 1.221, O10 1.224
O9: N8 1.221
O10: N8 1.224
C11: C3 1.521, F12 1.360, F13 1.355, H22 1.089
F12: C11 1.360
F13: C11 1.355

Double bonds: C1=C2, C6=C7, N8=O9

C3 [C@H]: H17, O4, C11 anticlockwise seen from C2
C6=C7 E: C5 and N8 on opposite sides

SMILES: C=C[C@H](OC/C=C/[N+](=O)[O-])C(F)F

atom x y z
O1 1.551 2.104 -0.873
N2 1.311 1.074 -1.485
O3 1.821 0.751 -2.551
C4 0.350 0.132 -0.934
C5 -0.259 0.376 0.220
C6 -1.227 -0.577 0.824
S7 -0.631 -1.191 2.428
H8 0.219 -0.734 -1.563
H9 -0.023 1.285 0.757
H10 -1.446 -1.409 0.159
H11 -2.163 -0.072 1.059
H12 0.495 -1.739 1.959

Bonds of each atom but hydrogen, with their lengths:
O1: N2 1.222
N2: O1 1.222, O3 1.225, C4 1.454
O3: N2 1.225
C4: N2 1.454, C5 1.327, H8 1.078
C5: C4 1.327, C6 1.487, H9 1.082
C6: C5 1.487, S7 1.818, H10 1.087, H11 1.089
S7: C6 1.818, H12 1.337

Double bonds: O1=N2, C4=C5

C4=C5 E: N2 and C6 on opposite sides

SMILES: O=[N+]([O-])/C=C/CS

atom x y z
C1 -1.017 3.068 -2.405
O2 -0.114 2.968 -1.320
C3 -0.048 1.774 -0.680
C4 0.843 1.709 0.393
C5 0.981 0.534 1.108
C6 0.247 -0.605 0.764
C7 0.420 -1.880 1.539
C8 1.003 -2.974 0.672
F9 1.210 -4.112 1.432
N10 -0.939 -2.342 1.977
O11 -1.070 -2.376 3.172
C12 -0.642 -0.527 -0.302
C13 -0.798 0.654 -1.026
H14 -0.763 2.359 -3.196
H15 -2.044 2.894 -2.079
H16 -0.923 4.080 -2.781
H17 1.409 2.593 0.650
H18 1.667 0.497 1.944
H19 1.035 -1.731 2.428
H20 0.322 -3.228 -0.140
H21 1.960 -2.653 0.262
H22 -1.239 -1.388 -0.570
H23 -1.502 0.683 -1.843

Bonds of each atom but hydrogen, with their lengths:
C1: O2 1.415, H14 1.092, H15 1.091, H16 1.084
O2: C1 1.415, C3 1.356
C3: O2 1.356, C4 1.396, C13 1.392
C4: C3 1.396, C5 1.382, H17 1.081
C5: C4 1.382, C6 1.398, H18 1.082
C6: C5 1.398, C7 1.502, C12 1.390
C7: C6 1.502, C8 1.513, N10 1.501, H19 1.091
C8: C7 1.513, F9 1.384, H20 1.090, H21 1.089
F9: C8 1.384
N10: C7 1.501, O11 1.203
O11: N10 1.203
C12: C6 1.390, C13 1.394, H22 1.081
C13: C3 1.392, C12 1.394, H23 1.079

Double bond: N10=O11
Aromatic bonds: C3:C4, C3:C13, C4:C5, C5:C6, C6:C12, C12:C13

C7 [C@H]: H19, C8, N10 anticlockwise seen from C6

SMILES: COc1ccc([C@H](CF)N=O)cc1

atom x y z
C1 -1.580 2.348 1.576
C2 -1.355 0.916 1.180
O3 -1.878 -0.002 1.774
C4 -0.454 0.705 -0.021
C5 0.221 -0.638 -0.188
N6 -0.066 -1.702 0.444
C7 1.329 -0.630 -1.210
C8 1.886 -1.953 -1.736
O9 2.586 -1.953 -2.713
O10 1.593 -3.057 -1.064
H11 -1.824 2.953 0.703
H12 -2.373 2.409 2.314
H13 -0.657 2.749 1.998
H14 0.304 1.492 -0.042
H15 -1.068 0.886 -0.911
H16 -0.827 -1.557 1.103
H17 2.180 -0.091 -0.784
H18 1.027 -0.050 -2.082
H19 0.957 -2.825 -0.342

Bonds of each atom but hydrogen, with their lengths:
C1: C2 1.503, H11 1.090, H12 1.085, H13 1.091
C2: C1 1.503, O3 1.212, C4 1.516
O3: C2 1.212
C4: C2 1.516, C5 1.512, H14 1.093, H15 1.096
C5: C4 1.512, N6 1.270, C7 1.507
N6: C5 1.270, H16 1.017
C7: C5 1.507, C8 1.529, H17 1.094, H18 1.090
C8: C7 1.529, O9 1.202, O10 1.325
O9: C8 1.202
O10: C8 1.325, H19 0.990

Double bonds: C2=O3, C5=N6, C8=O9

SMILES: CC(=O)CC(=N)CC(=O)O

atom x y z
C1 -3.286 -0.902 0.014
C2 -2.270 -1.505 -0.595
C3 -0.861 -1.017 -0.495
O4 -0.775 0.147 0.222
C5 0.520 0.466 0.620
C6 1.050 1.609 0.182
O7 2.244 2.130 0.526
C8 3.011 1.355 1.427
N9 -0.365 -0.801 -1.941
O10 -0.341 0.327 -2.384
O11 -0.055 -1.822 -2.536
H12 -3.131 -0.018 0.614
H13 -4.289 -1.289 -0.081
H14 -2.406 -2.389 -1.204
H15 -0.184 -1.793 -0.130
H16 0.982 -0.231 1.305
H17 0.507 2.231 -0.513
H18 3.925 1.910 1.607
H19 2.475 1.213 2.367
H20 3.249 0.382 0.994

Bonds of each atom but hydrogen, with their lengths:
C1: C2 1.329, H12 1.080, H13 1.079
C2: C1 1.329, C3 1.494, H14 1.082
C3: C2 1.494, O4 1.370, N9 1.544, H15 1.093
O4: C3 1.370, C5 1.392
C5: O4 1.392, C6 1.334, H16 1.081
C6: C5 1.334, O7 1.347, H17 1.079
O7: C6 1.347, C8 1.414
C8: O7 1.414, H18 1.084, H19 1.091, H20 1.091
N9: C3 1.544, O10 1.212, O11 1.222
O10: N9 1.212
O11: N9 1.222

Double bonds: C1=C2, C5=C6, N9=O10

C3 [C@H]: H15, O4, N9 anticlockwise seen from C2
C5=C6 E: O4 and O7 on opposite sides

SMILES: C=C[C@H](O/C=C/OC)[N+](=O)[O-]

atom x y z
N1 3.436 -0.244 -2.385
C2 2.560 -0.989 -2.273
C3 1.437 -1.905 -2.110
C4 0.297 -1.385 -1.241
O5 -0.662 -2.151 -1.081
C6 0.369 -0.082 -0.649
C7 -0.652 0.361 0.144
O8 -1.723 -0.384 0.388
C9 -0.656 1.679 0.837
C10 -0.749 1.523 2.358
O11 -2.027 1.119 2.795
H12 1.022 -2.152 -3.087
H13 1.786 -2.837 -1.667
H14 1.224 0.551 -0.817
H15 -1.591 -1.237 -0.109
H16 0.251 2.220 0.575
H17 -1.518 2.257 0.498
H18 0.026 0.832 2.702
H19 -0.561 2.490 2.819
H20 -2.270 0.332 2.302

Bonds of each atom but hydrogen, with their lengths:
N1: C2 1.155
C2: N1 1.155, C3 1.458
C3: C2 1.458, C4 1.525, H12 1.090, H13 1.089
C4: C3 1.525, O5 1.238, C6 1.433
O5: C4 1.238
C6: C4 1.433, C7 1.367, H14 1.077
C7: C6 1.367, O8 1.327, C9 1.489
O8: C7 1.327, H15 0.996
C9: C7 1.489, C10 1.532, H16 1.088, H17 1.092
C10: C9 1.532, O11 1.410, H18 1.094, H19 1.088
O11: C10 1.410, H20 0.960

Double bonds: C4=O5, C6=C7
Triple bond: N1#C2

C6=C7 Z: C4 and O8 on the same side

SMILES: N#CCC(=O)/C=C(\O)CCO

atom x y z
C1 -1.810 -1.946 -0.514
S2 -1.803 -1.390 -2.227
C3 -1.493 0.369 -1.957
N4 -0.222 0.649 -1.319
C5 0.995 0.326 -2.055
C6 -0.231 1.063 -0.031
O7 -1.252 1.229 0.626
C8 1.112 1.328 0.623
S9 1.614 -0.054 1.638
C10 0.445 -0.073 2.955
O11 2.906 0.260 2.170
O12 1.433 -1.244 0.852
H13 -2.564 -1.411 0.057
H14 -0.828 -1.817 -0.063
H15 -2.054 -3.006 -0.536
H16 -1.514 0.827 -2.945
H17 -2.274 0.796 -1.337
H18 1.551 1.226 -2.316
H19 0.700 -0.181 -2.968
H20 1.626 -0.356 -1.490
H21 1.944 1.469 -0.061
H22 1.021 2.195 1.273
H23 -0.558 -0.101 2.537
H24 0.667 -0.974 3.523
H25 0.593 0.812 3.566

Bonds of each atom but hydrogen, with their lengths:
C1: S2 1.801, H13 1.087, H14 1.088, H15 1.088
S2: C1 1.801, C3 1.806
C3: S2 1.806, N4 1.449, H16 1.089, H17 1.085
N4: C3 1.449, C5 1.458, C6 1.353
C5: N4 1.458, H18 1.090, H19 1.085, H20 1.087
C6: N4 1.353, O7 1.225, C8 1.517
O7: C6 1.225
C8: C6 1.517, S9 1.787, H21 1.086, H22 1.087
S9: C8 1.787, C10 1.761, O11 1.432, O12 1.438
C10: S9 1.761, H23 1.087, H24 1.088, H25 1.086
O11: S9 1.432
O12: S9 1.438

Double bonds: C6=O7, S9=O11, S9=O12

SMILES: CSCN(C)C(=O)CS(C)(=O)=O